## Bonds broken and formed (calculated, gas phase, 298.15 K, bond dissociation enthalpies in kJ/mol, machine-learned potential, ±2 kJ/mol)

C=CCCC(C)C(=O)OC + OO (hydrogen peroxide) → O (water) + C=CCCC(CO)C(=O)OC
Broken: H-C in C=CCCC(C)C(=O)OC 428.3, O-O in OO (hydrogen peroxide) 209.5
Formed: H-O in O (water) 496.4, C-O in C=CCCC(CO)C(=O)OC 402.1
ΔH = 637.8 - 898.5 = -260.7 kJ/mol